# Bond dissociation enthalpies (computed, isolated molecules, 298.15 K, some bonds left out, ±2 kJ/mol)

## NC(=S)CF

| bond | radicals formed | bond dissociation enthalpy (kJ/mol) |
| --- | --- | --- |
| C-C | N[C]=S + [CH2]F | 366 |
| C-H | NC(=S)[CH]F + [H] | 371 |
| C-N | [NH2] + FC[C]=S | 420 |
| N-H | [NH]C(=S)CF + [H] | 421 |
| C-F | [CH2]C(N)=S + [F] | 433 |

## O=[N+]([O-])CPCl

| bond | radicals formed | bond dissociation enthalpy (kJ/mol) |
| --- | --- | --- |
| C-N | O=[N+][O-] + [CH2]PCl | 228 |
| C-P | [CH2][N+](=O)[O-] + [PH]Cl | 283 |
| P-H | O=[N+]([O-])C[P]Cl + [H] | 326 |
| Cl-P | O=[N+]([O-])C[PH] + [Cl] | 342 |
| C-H | O=[N+]([O-])[CH]PCl + [H] | 397 |

## O=CCC(=O)C(O)CCO

| bond | radicals formed | bond dissociation enthalpy (kJ/mol) |
| --- | --- | --- |
| C-C | O=CCC(=O)[CH]O + [CH2]CO | 311 |
| C-C | [CH]=O + [CH2]C(=O)C(O)CCO | 325 |
| C-C | [CH2]C=O + O=[C]C(O)CCO | 332 |
| C-H | O=CCC(=O)[C](O)CCO + [H] | 336 |
| C-C | O=[C]CC=O + O[CH]CCO | 344 |
| C-O | O=CCC(=O)[CH]CCO + [OH] | 373 |
| C-C | [CH2]C(O)C(=O)CC=O + [CH2]O | 376 |
| C-H | O=[C]CC(=O)C(O)CCO + [H] | 381 |
| C-H | O=C[CH]C(=O)C(O)CCO + [H] | 381 |
| C-H | O=CCC(=O)C(O)C[CH]O + [H] | 399 |
| C-O | [CH2]CC(O)C(=O)CC=O + [OH] | 402 |
| C-H | O=CCC(=O)C(O)[CH]CO + [H] | 424 |
| O-H | [O]CCC(O)C(=O)CC=O + [H] | 442 |
| O-H | [O]C(CCO)C(=O)CC=O + [H] | 456 |

## CP(C)c1ccc(CCC2(C(=O)O)CCCN2)c(Cl)n1

| bond | radicals formed | bond dissociation enthalpy (kJ/mol) |
| --- | --- | --- |
| C-P | [CH3] + C[P]c1ccc(CCC2(C(=O)O)CCCN2)c(Cl)n1 | 297 |
| C-C | [CH2]Cc1ccc(P(C)C)nc1Cl + O=C(O)[C]1CCCN1 | 303 |
| C-C | [CH2]c1ccc(P(C)C)nc1Cl + [CH2]C1(C(=O)O)CCCN1 | 338 |
| C-P | C[P]C + O=C(O)C1(CCc2cc[c]nc2Cl)CCCN1 | 345 |
| C-C | CP(C)c1ccc(CC[C]2CCCN2)c(Cl)n1 + O=[C]O | 367 |
| C-H | CP(C)c1ccc([CH]CC2(C(=O)O)CCCN2)c(Cl)n1 + [H] | 380 |
| C-H | CP(C)c1ccc(CCC2(C(=O)O)CC[CH]N2)c(Cl)n1 + [H] | 392 |
| C-Cl | CP(C)c1ccc(CCC2(C(=O)O)CCCN2)[c]n1 + [Cl] | 392 |
| N-H | CP(C)c1ccc(CCC2(C(=O)O)CCC[N]2)c(Cl)n1 + [H] | 403 |
| C-H | [CH2]P(C)c1ccc(CCC2(C(=O)O)CCCN2)c(Cl)n1 + [H] | 411 |
| C-H | CP(C)c1ccc(CCC2(C(=O)O)[CH]CCN2)c(Cl)n1 + [H] | 412 |
| C-H | CP(C)c1ccc(CCC2(C(=O)O)C[CH]CN2)c(Cl)n1 + [H] | 414 |
| C-H | CP(C)c1ccc(C[CH]C2(C(=O)O)CCCN2)c(Cl)n1 + [H] | 414 |
| C-C | CP(C)c1cc[c]c(Cl)n1 + [CH2]CC1(C(=O)O)CCCN1 | 448 |
| C-O | CP(C)c1ccc(CCC2([C]=O)CCCN2)c(Cl)n1 + [OH] | 464 |
| C-H | CP(C)c1c[c]c(CCC2(C(=O)O)CCCN2)c(Cl)n1 + [H] | 471 |
| C-H | CP(C)c1[c]cc(CCC2(C(=O)O)CCCN2)c(Cl)n1 + [H] | 478 |

## FC(F)(F)c1ccc(C(F)(F)F)o1

| bond | radicals formed | bond dissociation enthalpy (kJ/mol) |
| --- | --- | --- |
| C-C | F[C](F)F + FC(F)(F)c1cc[c]o1 | 479 |
| C-F | [F] + F[C](F)c1ccc(C(F)(F)F)o1 | 493 |
| C-H | FC(F)(F)c1[c]cc(C(F)(F)F)o1 + [H] | 510 |

## C=CC(C#N)COc1ccccc1

| bond | radicals formed | bond dissociation enthalpy (kJ/mol) |
| --- | --- | --- |
| C-C | C=C[CH]C#N + [CH2]Oc1ccccc1 | 284 |
| C-O | [CH2]C(C#N)C=C + [O]c1ccccc1 | 285 |
| C-H | C=C[C](C#N)COc1ccccc1 + [H] | 338 |
| C-C | [CH]=C + N#C[CH]COc1ccccc1 | 391 |
| C-H | C=CC(C#N)[CH]Oc1ccccc1 + [H] | 406 |
| C-O | C=CC(C#N)C[O] + [c]1ccccc1 | 426 |
| C-C | C=C[CH]COc1ccccc1 + [C]#N | 441 |
| C-H | C=[C]C(C#N)COc1ccccc1 + [H] | 462 |
| C-H | [CH]=CC(C#N)COc1ccccc1 + [H] | 469 |
| C-H | C=CC(C#N)COc1c[c]ccc1 + [H] | 471 |
| C-H | C=CC(C#N)COc1[c]cccc1 + [H] | 472 |
| C-H | C=CC(C#N)COc1cc[c]cc1 + [H] | 476 |

## C#CCc1ccc([N+](=O)[O-])cc1

| bond | radicals formed | bond dissociation enthalpy (kJ/mol) |
| --- | --- | --- |
| C-N | C#CCc1cc[c]cc1 + O=[N+][O-] | 309 |
| C-H | C#C[CH]c1ccc([N+](=O)[O-])cc1 + [H] | 329 |
| C-C | C#C[CH2] + O=[N+]([O-])c1cc[c]cc1 | 381 |
| C-C | [C]#C + [CH2]c1ccc([N+](=O)[O-])cc1 | 463 |
| C-H | C#CCc1[c]cc([N+](=O)[O-])cc1 + [H] | 471 |
| C-H | C#CCc1c[c]c([N+](=O)[O-])cc1 + [H] | 484 |
| C-H | [C]#CCc1ccc([N+](=O)[O-])cc1 + [H] | 557 |

## O=CCOCCO

| bond | radicals formed | bond dissociation enthalpy (kJ/mol) |
| --- | --- | --- |
| C-O | [CH2]C=O + [O]CCO | 322 |
| C-C | [CH]=O + [CH2]OCCO | 328 |
| C-H | O=C[CH]OCCO + [H] | 349 |
| C-C | [CH2]OCC=O + [CH2]O | 356 |
| C-O | [O]CC=O + [CH2]CO | 366 |
| C-H | O=[C]COCCO + [H] | 371 |
| C-H | O=CCOC[CH]O + [H] | 389 |
| C-O | [CH2]COCC=O + [OH] | 401 |
| C-H | O=CCO[CH]CO + [H] | 405 |
| O-H | [O]CCOCC=O + [H] | 447 |